**Geometry and vibrations, calculated (isolated molecules, Å, at the energy minimum)**

**C=CCNC(=O)O, C4H7NO2**

Vibrational wavenumbers, cm⁻¹: 13, 77, 112, 263, 355, 400, 470, 526, 535, 640, 687, 787, 890, 947, 950, 1017, 1037, 1136, 1171, 1209, 1298, 1316, 1346, 1388, 1463, 1490, 1578, 1696, 1811, 3059, 3121, 3144, 3163, 3240, 3656, 3820
Zero-point energy: 71.2 kcal/mol
Entropy at 298.15 K (vibrations below 60 cm^-1 counted as 60): 362.2 J/(mol K)
Rotational constants (GHz): 7.424, 1.288, 1.199

14
C=CCNC(=O)O C4H7NO2
H -2.81 -1.14 -0.42
C -0.66 0.47 0.08
C 1.67 0.80 0.74
N 0.51 0.12 0.86
C -0.90 -0.50 -1.03
C -2.01 -1.23 -1.15
H -0.10 -0.60 -1.76
O 2.65 0.21 1.47
H -2.15 -1.92 -1.97
H 3.43 0.75 1.34
H 0.54 -0.75 1.35
H -1.53 0.52 0.73
H -0.47 1.47 -0.31
O 1.85 1.80 0.08

**C=CN(C#N)C(=O)O, C4H4N2O2**

Vibrational wavenumbers, cm⁻¹: 91, 111, 158, 198, 223, 435, 463, 490, 545, 568, 656, 693, 757, 771, 904, 995, 1046, 1122, 1221, 1302, 1352, 1434, 1453, 1698, 1836, 2307, 3172, 3249, 3276, 3806
Zero-point energy: 51.9 kcal/mol
Entropy at 298.15 K (vibrations below 60 cm^-1 counted as 60): 363.2 J/(mol K)
Rotational constants (GHz): 3.013, 2.005, 1.204

12
C=CN(C#N)C(=O)O C4H4N2O2
C 0.64 0.13 1.33
H -0.84 -0.70 -1.50
N 0.10 0.23 0.10
H -0.88 -2.95 -0.50
C 0.06 1.45 -0.57
H -0.04 -2.30 1.03
O 0.62 2.41 0.18
C -0.45 -2.12 0.05
O -0.41 1.59 -1.66
H 0.56 3.22 -0.34
N 1.08 -0.04 2.39
C -0.44 -0.92 -0.52

**C=CN(C(=O)O)C(C)(C)C, C7H13NO2**

Vibrational wavenumbers, cm⁻¹: 34, 86, 101, 152, 223, 242, 257, 292, 314, 350, 365, 386, 421, 437, 481, 544, 558, 614, 686, 740, 785, 841, 920, 942, 948, 968, 996, 1026, 1058, 1062, 1074, 1210, 1239, 1254, 1270, 1320, 1352, 1400, 1404, 1430, 1438, 1467, 1480, 1498, 1502, 1505, 1519, 1535, 1689, 1775, 3038, 3042, 3047, 3109, 3112, 3125, 3132, 3152, 3166, 3168, 3194, 3264, 3803
Zero-point energy: 123.7 kcal/mol
Entropy at 298.15 K (vibrations below 60 cm^-1 counted as 60): 427.6 J/(mol K)
Rotational constants (GHz): 1.721, 1.267, 0.898

23
C=CN(C(=O)O)C(C)(C)C C7H13NO2
C 0.84 0.18 -0.02
H 2.58 -1.05 -0.08
O -1.03 2.27 0.10
H 1.40 -1.51 -1.30
H 0.69 -0.15 2.11
H -2.59 -1.16 1.24
H 2.51 1.20 -0.89
C -1.42 1.15 -0.16
C 1.43 1.18 -1.01
H 1.14 -1.95 0.40
H 1.21 0.87 -2.03
H -0.79 -1.86 -1.15
H -2.56 -2.73 0.24
O -2.72 0.91 -0.44
C 1.51 -1.17 -0.27
H -3.13 1.78 -0.39
C -2.16 -1.74 0.43
C 1.10 0.59 1.42
H 0.65 1.56 1.63
C -1.20 -1.26 -0.35
N -0.64 0.04 -0.23
H 2.17 0.66 1.59
H 1.04 2.18 -0.85

**C=CN(C(=O)O)[S@@](C)=O, C4H7NO3S**

Vibrational wavenumbers, cm⁻¹: 53, 84, 96, 141, 225, 237, 292, 312, 363, 408, 460, 508, 579, 688, 701, 742, 765, 839, 874, 951, 963, 980, 1010, 1092, 1108, 1218, 1286, 1336, 1340, 1454, 1457, 1467, 1474, 1687, 1844, 3045, 3155, 3162, 3176, 3232, 3270, 3352
Zero-point energy: 73.5 kcal/mol
Entropy at 298.15 K (vibrations below 60 cm^-1 counted as 60): 407.7 J/(mol K)
Rotational constants (GHz): 1.651, 1.530, 0.963

16
C=CN(C(=O)O)[S@@](C)=O C4H7NO3S
C -0.77 1.17 -0.97
H -0.57 2.23 -0.98
H 1.75 -1.27 0.67
O 0.91 2.42 0.74
C -1.36 0.54 -1.99
H 0.98 -2.79 0.12
C 0.54 1.33 1.06
H 1.19 -1.43 -1.03
N -0.31 0.57 0.22
O -0.72 -1.30 1.92
H -1.68 1.13 -2.83
S -0.61 -1.09 0.46
H 0.32 -0.04 2.38
O 0.88 0.75 2.21
C 1.00 -1.71 0.01
H -1.55 -0.52 -2.01

**C=CN(C)C(=O)O, C4H7NO2**

Vibrational wavenumbers, cm⁻¹: 94, 130, 216, 249, 267, 363, 468, 539, 566, 622, 700, 779, 784, 857, 1002, 1030, 1071, 1160, 1165, 1278, 1333, 1372, 1432, 1472, 1474, 1509, 1536, 1690, 1797, 3044, 3108, 3181, 3188, 3250, 3276, 3815
Zero-point energy: 71.2 kcal/mol
Entropy at 298.15 K (vibrations below 60 cm^-1 counted as 60): 350.7 J/(mol K)
Rotational constants (GHz): 4.896, 2.133, 1.500

14
C=CN(C)C(=O)O C4H7NO2
H -0.15 0.58 -2.16
C 0.34 1.58 0.00
H 0.48 -1.03 -1.73
O 0.40 2.38 -0.90
H -1.24 -0.66 -1.50
H -0.53 -2.41 -0.09
C -0.31 -1.92 0.85
H 0.20 -0.17 1.90
H 0.78 2.86 1.26
C -0.24 -0.25 -1.47
O 0.58 1.92 1.29
C -0.02 -0.62 0.95
H -0.33 -2.52 1.74
N 0.04 0.26 -0.14